Conformers of CC(=O)NCOC(=O)[C@@H]1CCCO[C@H](NO)[C@@]1(F)C(N)=O (computed, isolated molecules, atoms numbered as in the SMILES, hydrogens last, ±0.1 kcal/mol)

| conformer | shape | energy above the lowest (kcal/mol) |
| --- | --- | --- |
| 1 | C1-C2-N4-C5 -163°; C2-N4-C5-O6 78°; N4-C5-O6-C7 67°; C5-O6-C7-O8 7°; O6-C7-C9-C10 -95° | 0.00 |
| 2 | C1-C2-N4-C5 -173°; C2-N4-C5-O6 85°; N4-C5-O6-C7 68°; C5-O6-C7-O8 2°; O6-C7-C9-C10 -67° | 1.53 |
| 3 | C1-C2-N4-C5 -163°; C2-N4-C5-O6 78°; N4-C5-O6-C7 67°; C5-O6-C7-O8 8°; O6-C7-C9-C10 -91° | 2.53 |
| 4 | C1-C2-N4-C5 -177°; C2-N4-C5-O6 82°; N4-C5-O6-C7 179°; C5-O6-C7-O8 -3°; O6-C7-C9-C10 -57° | 4.15 |
| 5 | C1-C2-N4-C5 16°; C2-N4-C5-O6 73°; N4-C5-O6-C7 73°; C5-O6-C7-O8 -1°; O6-C7-C9-C10 85° | 4.22 |